Vibrations of CC(C)(C)COC(=O)c1cnon1, C8H12N2O3, computed (isolated molecules, harmonic)

Harmonic vibrations (cm^-1): 30, 43, 64, 70, 146, 187, 215, 242, 255, 269, 270, 299, 336, 373, 410, 436, 474, 553, 640, 647, 756, 795, 853, 870, 904, 931, 938, 954, 959, 959, 967, 998, 1015, 1058, 1067, 1085, 1161, 1241, 1262, 1282, 1313, 1327, 1400, 1405, 1406, 1436, 1456, 1481, 1487, 1493, 1496, 1503, 1514, 1518, 1530, 1594, 1784, 3028, 3030, 3034, 3053, 3102, 3103, 3106, 3110, 3113, 3122, 3125, 3287
Zero-point energy: 528.6 kJ/mol
Entropy at 298.15 K (vibrations below 60 cm^-1 counted as 60): 477.1 J/(mol K)
Rotational constants (GHz): 1.943, 0.377, 0.340